Calculated forces (±0.00018 hartree/bohr), one bond to hydrogen stretched or pressed. Atoms in the order of the SMILES, hydrogens last

molecule,bond,relaxed length (bohr),length (bohr),"force on H, away from its neighbour (hartree/bohr)",energy above the relaxed shape (hartree)
CN(C)CSC(=O)C[S@@](C)=O,C10–H22,2.055,2.673,-0.0902,0.0374
CC(=O)N[C@@H]1NC(=O)[C@@H]1c1ccccc1,N6–H21,1.902,2.472,-0.1091,0.0423